Bonds broken and formed, computed (isolated molecules, 298.15 K, bond dissociation enthalpies in kcal/mol, ±0.5 kcal/mol)

O=CC1CCN([N+](=O)[O-])C1 + chloromethane, CCl -> CC1CCN([N+](=O)[O-])C1 + O=CCl
Broken: C-C in O=CC1CCN([N+](=O)[O-])C1 80.6, C-Cl in chloromethane, CCl 83.6
Formed: C-C in CC1CCN([N+](=O)[O-])C1 88.6, C-Cl in O=CCl 82.9
ΔH = 164.2 - 171.5 = -7.3 kcal/mol